**Calculated vibrations (isolated molecules, harmonic)**

C#CC[C@@H](O)[C@@H](O)Cc1cccs1, C10H12O2S

Vibrational wavenumbers, cm⁻¹: 32, 35, 72, 90, 111, 145, 180, 258, 276, 320, 342, 345, 380, 434, 459, 470, 513, 547, 579, 617, 644, 650, 657, 711, 730, 764, 825, 858, 871, 894, 917, 965, 974, 1039, 1063, 1082, 1098, 1108, 1127, 1168, 1211, 1223, 1257, 1288, 1292, 1318, 1335, 1373, 1395, 1408, 1430, 1454, 1479, 1484, 1493, 1575, 2176, 3015, 3035, 3053, 3062, 3106, 3110, 3205, 3225, 3256, 3460, 3788, 3796
Zero-point energy: 524 kJ/mol
Entropy at 298.15 K (vibrations below 60 cm^-1 counted as 60): 480.1 J/(mol K)
Rotational constants (GHz): 1.204, 0.428, 0.343

C#CC[C@@H](O)[C@H](O)Cc1cccs1, C10H12O2S

Vibrational wavenumbers, cm⁻¹: 27, 42, 68, 86, 100, 148, 199, 261, 269, 290, 326, 341, 365, 414, 459, 468, 507, 551, 583, 609, 641, 655, 674, 707, 719, 761, 828, 856, 871, 901, 919, 966, 976, 1016, 1063, 1084, 1092, 1100, 1132, 1171, 1203, 1217, 1232, 1287, 1292, 1304, 1349, 1376, 1390, 1399, 1426, 1453, 1478, 1481, 1483, 1579, 2174, 3034, 3050, 3060, 3075, 3107, 3111, 3207, 3224, 3257, 3464, 3785, 3800
Zero-point energy: 524 kJ/mol
Entropy at 298.15 K (vibrations below 60 cm^-1 counted as 60): 483.0 J/(mol K)
Rotational constants (GHz): 1.379, 0.362, 0.318

C#CC[C@@H](O)[C@@H](O)F, C5H7FO2

Vibrational wavenumbers, cm⁻¹: 76, 98, 120, 234, 288, 318, 339, 370, 412, 514, 547, 574, 649, 668, 755, 862, 900, 960, 1060, 1079, 1142, 1178, 1233, 1256, 1293, 1346, 1390, 1397, 1444, 1474, 1490, 2175, 3027, 3058, 3107, 3119, 3461, 3770, 3819
Zero-point energy: 305 kJ/mol
Entropy at 298.15 K (vibrations below 60 cm^-1 counted as 60): 379.2 J/(mol K)
Rotational constants (GHz): 4.743, 1.148, 1.027